Reaction enthalpies from bond strengths, computed (isolated molecules, 298.15 K, bond dissociation enthalpies in kcal/mol, machine-learned potential, ±0.6 kcal/mol)

CC(=O)Oc1oc(Cl)cc1-c1ccccc1 + methane, C -> acetone, CC(C)=O + Oc1oc(Cl)cc1-c1ccccc1; broken C-O in CC(=O)Oc1oc(Cl)cc1-c1ccccc1 49.6, C-H in methane, C 104.7; formed C-C in acetone, CC(C)=O 84.2, O-H in Oc1oc(Cl)cc1-c1ccccc1 61.3; ΔH 154.3 - 145.5 = 8.8 kcal/mol

NCc1ccnc(CO)n1 + hydrogen bromide, Br -> OCBr + NCc1ccncn1; broken C-C in NCc1ccnc(CO)n1 100.1, Br-H in hydrogen bromide, Br 87.2; formed C-Br in OCBr 68.7, C-H in NCc1ccncn1 108.5; ΔH 187.3 - 177.2 = 10.1 kcal/mol